Reaction enthalpies from bond strengths (computed, gas phase, 298.15 K, bond dissociation enthalpies in kJ/mol, from a machine-learned potential, ±2 kJ/mol)

NC1COC(=O)C1 + Cl (hydrogen chloride) -> O=C1CC(Cl)CO1 + N (ammonia)
Broken: C-N in NC1COC(=O)C1 356.5, Cl-H in Cl (hydrogen chloride) 431.1
Formed: C-Cl in O=C1CC(Cl)CO1 342.6, N-H in N (ammonia) 448.6
ΔH = 787.6 - 791.2 = -3.6 kJ/mol

Nc1ccc(C2CCOC2=O)cc1 + CCl (chloromethane) -> C (methane) + Nc1ccc(C2C(=O)OCC2Cl)cc1
Broken: H-C in Nc1ccc(C2CCOC2=O)cc1 414.9, C-Cl in CCl (chloromethane) 349.7
Formed: H-C in C (methane) 438.0, C-Cl in Nc1ccc(C2C(=O)OCC2Cl)cc1 347.5
ΔH = 764.6 - 785.5 = -20.9 kJ/mol

O=C(O)CC1COC(=O)C1C(F)(F)F + [H][H] (hydrogen) -> O=C1OCCC1C(F)(F)F + CC(=O)O (acetic acid)
Broken: C-C in O=C(O)CC1COC(=O)C1C(F)(F)F 357.7, H-H in [H][H] (hydrogen) 435.4
Formed: C-H in O=C1OCCC1C(F)(F)F 416.2, C-H in CC(=O)O (acetic acid) 412.6
ΔH = 793.1 - 828.8 = -35.7 kJ/mol

O=C1CC(Br)CO1 + ClCl (chlorine) -> O=C1CC(Br)C(Cl)O1 + Cl (hydrogen chloride)
Broken: C-H in O=C1CC(Br)CO1 390.4, Cl-Cl in ClCl (chlorine) 242.0
Formed: C-Cl in O=C1CC(Br)C(Cl)O1 331.3, H-Cl in Cl (hydrogen chloride) 431.1
ΔH = 632.4 - 762.4 = -130.0 kJ/mol